## Calculated conformers (gas phase, atoms numbered as in the SMILES, hydrogens last, ±0.004 eV)

### CC(=O)NCOc1cccc(NC(C)=O)c1

| conformer | shape | energy above the lowest (eV) |
| --- | --- | --- |
| 1 | C1-C2-N4-C5 179°; C2-N4-C5-O6 -118°; N4-C5-O6-C7 75°; C5-O6-C7-C8 -176°; C10-C11-N12-C13 1° | 0.000 |
| 2 | C1-C2-N4-C5 -175°; C2-N4-C5-O6 124°; N4-C5-O6-C7 -71°; C5-O6-C7-C8 -178°; C10-C11-N12-C13 -132° | 0.028 |
| 3 | C1-C2-N4-C5 16°; C2-N4-C5-O6 73°; N4-C5-O6-C7 -177°; C5-O6-C7-C8 177°; C10-C11-N12-C13 179° | 0.120 |
| 4 | C1-C2-N4-C5 169°; C2-N4-C5-O6 -91°; N4-C5-O6-C7 -179°; C5-O6-C7-C8 -5°; C10-C11-N12-C13 4° | 0.138 |
| 5 | C1-C2-N4-C5 -16°; C2-N4-C5-O6 -72°; N4-C5-O6-C7 179°; C5-O6-C7-C8 3°; C10-C11-N12-C13 3° | 0.171 |

### CC(=O)NCOc1cccc(S)c1

| conformer | shape | energy above the lowest (eV) |
| --- | --- | --- |
| 1 | C1-C2-N4-C5 175°; C2-N4-C5-O6 -118°; N4-C5-O6-C7 74°; C5-O6-C7-C8 -176°; C10-C11-S12-H23 177° | 0.000 |
| 2 | C1-C2-N4-C5 179°; C2-N4-C5-O6 120°; N4-C5-O6-C7 -72°; C5-O6-C7-C8 174°; C10-C11-S12-H23 -176° | 0.006 |
| 3 | C1-C2-N4-C5 -179°; C2-N4-C5-O6 120°; N4-C5-O6-C7 -74°; C5-O6-C7-C8 -5°; C10-C11-S12-H23 3° | 0.043 |
| 4 | C1-C2-N4-C5 -178°; C2-N4-C5-O6 120°; N4-C5-O6-C7 -73°; C5-O6-C7-C8 175°; C10-C11-S12-H23 3° | 0.045 |
| 5 | C1-C2-N4-C5 -17°; C2-N4-C5-O6 -73°; N4-C5-O6-C7 177°; C5-O6-C7-C8 2°; C10-C11-S12-H23 177° | 0.157 |

### CC(=O)Nc1cccc(OCC(=O)O)c1

| conformer | shape | energy above the lowest (eV) |
| --- | --- | --- |
| 1 | C1-C2-N4-C5 176°; C2-N4-C5-C6 -178°; C8-C9-O10-C11 -179°; C9-O10-C11-C12 -74°; O10-C11-C12-O13 -4° | 0.000 |
| 2 | C1-C2-N4-C5 -178°; C2-N4-C5-C6 -178°; C8-C9-O10-C11 -179°; C9-O10-C11-C12 180°; O10-C11-C12-O13 180° | 0.012 |
| 3 | C1-C2-N4-C5 -178°; C2-N4-C5-C6 179°; C8-C9-O10-C11 1°; C9-O10-C11-C12 179°; O10-C11-C12-O13 -180° | 0.032 |
| 4 | C1-C2-N4-C5 -180°; C2-N4-C5-C6 179°; C8-C9-O10-C11 -179°; C9-O10-C11-C12 179°; O10-C11-C12-O13 0° | 0.036 |
| 5 | C1-C2-N4-C5 176°; C2-N4-C5-C6 1°; C8-C9-O10-C11 -1°; C9-O10-C11-C12 -74°; O10-C11-C12-O13 -9° | 0.051 |

### CC(=O)Nc1cccc(OCC(F)(F)F)c1

| conformer | shape | energy above the lowest (eV) |
| --- | --- | --- |
| 1 | C1-C2-N4-C5 -179°; C2-N4-C5-C6 -179°; C8-C9-O10-C11 178°; C9-O10-C11-C12 -179°; O10-C11-C12-F13 -61° | 0.000 |
| 2 | C1-C2-N4-C5 178°; C2-N4-C5-C6 -180°; C8-C9-O10-C11 -180°; C9-O10-C11-C12 179°; O10-C11-C12-F13 60° | 0.002 |
| 3 | C1-C2-N4-C5 -178°; C2-N4-C5-C6 -1°; C8-C9-O10-C11 0°; C9-O10-C11-C12 180°; O10-C11-C12-F13 -61° | 0.051 |
| 4 | C1-C2-N4-C5 177°; C2-N4-C5-C6 -178°; C8-C9-O10-C11 0°; C9-O10-C11-C12 -180°; O10-C11-C12-F13 -180° | 0.057 |
| 5 | C1-C2-N4-C5 -179°; C2-N4-C5-C6 172°; C8-C9-O10-C11 -175°; C9-O10-C11-C12 -95°; O10-C11-C12-F13 -60° | 0.063 |

### CC(=O)Nc1cccc(OCC=O)c1

| conformer | shape | energy above the lowest (eV) |
| --- | --- | --- |
| 1 | C1-C2-N4-C5 -178°; C2-N4-C5-C6 180°; C8-C9-O10-C11 -180°; C9-O10-C11-C12 180°; O10-C11-C12-O13 -178° | 0.000 |
| 2 | C1-C2-N4-C5 -177°; C2-N4-C5-C6 177°; C8-C9-O10-C11 0°; C9-O10-C11-C12 -72°; O10-C11-C12-O13 165° | 0.031 |
| 3 | C1-C2-N4-C5 178°; C2-N4-C5-C6 -180°; C8-C9-O10-C11 -2°; C9-O10-C11-C12 -178°; O10-C11-C12-O13 -179° | 0.032 |
| 4 | C1-C2-N4-C5 176°; C2-N4-C5-C6 -173°; C8-C9-O10-C11 179°; C9-O10-C11-C12 75°; O10-C11-C12-O13 1° | 0.034 |
| 5 | C1-C2-N4-C5 178°; C2-N4-C5-C6 3°; C8-C9-O10-C11 1°; C9-O10-C11-C12 179°; O10-C11-C12-O13 179° | 0.043 |

### CC(=O)Nc1cccc(OCS)c1

| conformer | shape | energy above the lowest (eV) |
| --- | --- | --- |
| 1 | C1-C2-N4-C5 -179°; C2-N4-C5-C6 164°; C8-C9-O10-C11 -174°; C9-O10-C11-S12 74°; O10-C11-S12-H23 -87° | 0.000 |
| 2 | C1-C2-N4-C5 -178°; C2-N4-C5-C6 178°; C8-C9-O10-C11 -1°; C9-O10-C11-S12 -74°; O10-C11-S12-H23 -72° | 0.067 |
| 3 | C1-C2-N4-C5 -176°; C2-N4-C5-C6 -5°; C8-C9-O10-C11 1°; C9-O10-C11-S12 -76°; O10-C11-S12-H23 -74° | 0.071 |
| 4 | C1-C2-N4-C5 -177°; C2-N4-C5-C6 178°; C8-C9-O10-C11 -179°; C9-O10-C11-S12 -179°; O10-C11-S12-H23 -72° | 0.073 |
| 5 | C1-C2-N4-C5 178°; C2-N4-C5-C6 6°; C8-C9-O10-C11 -175°; C9-O10-C11-S12 -76°; O10-C11-S12-H23 -73° | 0.080 |